Computed bonds broken and formed (isolated molecules, 298.15 K, bond dissociation enthalpies in kJ/mol, ±2 kJ/mol):

C=CNC(N)C=C + F -> C=CC(N)F + C=CN; broken C-N in C=CNC(N)C=C 223.6, F-H in F 570.3; formed C-F in C=CC(N)F 415.9, N-H in C=CN 370.8; ΔH 793.9 - 786.7 = 7.2 kJ/mol

NCc1ncccc1S + CCl -> CSc1cccnc1CN + Cl; broken S-H in NCc1ncccc1S 345.8, C-Cl in CCl 349.7; formed S-C in CSc1cccnc1CN 285.0, H-Cl in Cl 431.1; ΔH 695.5 - 716.1 = -20.6 kJ/mol